**Calculated tautomers (isolated molecules, 298.15 K, from a machine-learned potential, ±0.5 kcal/mol)**

| tautomer A | tautomer B | ΔH (A to B) (kcal/mol) | ΔG (A to B) (kcal/mol) |
| --- | --- | --- | --- |
| O=C(F)C(O)OCC(F)(F)F | O=C(OCC(F)(F)F)C(O)F | -5.9 | -5.9 |
| OC(F)=C(O)OCC(F)(F)F | O=C(OCC(F)(F)F)C(O)F | -32.5 | -32.4 |